Computed bonds broken and formed (gas phase, 298.15 K, bond dissociation enthalpies in kcal/mol, from a machine-learned potential, ±0.5 kcal/mol):

COOC(=O)CCCl + hydrogen ([H][H]) -> O=CCCCl + methyl hydroperoxide (COO): ΔH 7.2 kcal/mol
  broken: C-O in COOC(=O)CCCl 78.1, H-H in hydrogen ([H][H]) 104.1
  formed: C-H in O=CCCCl 89.6, O-H in methyl hydroperoxide (COO) 85.4

O=C(CCCl)NO + methane (C) -> chloroethane (CCCl) + CC(=O)NO: ΔH 2.0 kcal/mol
  broken: C-C in O=C(CCCl)NO 84.7, C-H in methane (C) 104.7
  formed: C-C in chloroethane (CCCl) 89.2, C-H in CC(=O)NO 98.2

NCBCc1cccs1 + chlorine (ClCl) -> NCBCc1cc(Cl)cs1 + hydrogen chloride (Cl): ΔH -27.2 kcal/mol
  broken: C-H in NCBCc1cccs1 115.3, Cl-Cl in chlorine (ClCl) 57.8
  formed: C-Cl in NCBCc1cc(Cl)cs1 97.3, H-Cl in hydrogen chloride (Cl) 103.0

CC(=O)c1ccc(N(C)C)s1 + hydrogen chloride (Cl) -> CC(=O)c1ccc(Cl)s1 + dimethylamine (CNC): ΔH 12.1 kcal/mol
  broken: C-N in CC(=O)c1ccc(N(C)C)s1 100.5, Cl-H in hydrogen chloride (Cl) 103.0
  formed: C-Cl in CC(=O)c1ccc(Cl)s1 97.6, N-H in dimethylamine (CNC) 93.8